A relaxed molecule, calculated positions (Å). Atoms in no particular order

C1: at (1.398, 0.981, 0.981)
H2: at (-1.187, -2.602, -2.833)
N3: at (3.711, 0.245, -0.064)
C4: at (-1.144, 0.776, 0.916)
C5: at (-0.705, -1.221, -1.306)
H6: at (-1.980, 0.367, 0.366)
C7: at (2.685, 0.550, 0.375)
H8: at (1.344, -0.725, -0.933)
C9: at (0.172, 0.391, 0.409)
H10: at (-1.736, -1.079, -1.019)
O11: at (1.451, 1.776, 1.891)
H12: at (-0.661, 2.019, 2.569)
C13: at (-0.412, -2.065, -2.307)
H14: at (-2.459, 1.756, 2.211)
C15: at (-1.424, 1.565, 1.962)
H16: at (0.611, -2.231, -2.616)
C17: at (0.334, -0.505, -0.603)

Bonds of each atom but hydrogen, with their lengths:
C1: C7 1.486, C9 1.476, O11 1.210
N3: C7 1.157
C4: H6 1.081, C9 1.462, C15 1.340
C5: H10 1.080, C13 1.342, C17 1.444
C7: C1 1.486, N3 1.157
C9: C1 1.476, C4 1.462, C17 1.361
O11: C1 1.210
C13: H2 1.080, C5 1.342, H16 1.081
C15: C4 1.340, H12 1.076, H14 1.082
C17: C5 1.444, H8 1.085, C9 1.361

Double bonds: C1=O11, C4=C15, C5=C13, C9=C17
Triple bond: N3#C7

SMILES: C=C/C=C(\C=C)C(=O)C#N

Atoms in the order of the SMILES: C13, C5, C17, C9, C4, C15, C1, O11, C7, N3